Calculated bonds broken and formed (gas phase, 298.15 K, bond dissociation enthalpies in kJ/mol, machine-learned potential, ±2 kJ/mol)

N#CC(O)CC(F)(F)F + BrBr -> Br + N#CC(O)(Br)CC(F)(F)F; broken H-C in N#CC(O)CC(F)(F)F 357, Br-Br in BrBr 192; formed H-Br in Br 365, C-Br in N#CC(O)(Br)CC(F)(F)F 218; ΔH 549 - 583 = -34 kJ/mol